Geometry and vibrations (calculated, gas phase, Å, at the energy minimum)

O=C(c1ccccc1)[C@H]1CCCCCN1, C13H17NO:

32
O=C(c1ccccc1)[C@H]1CCCCCN1
H 2.6645 1.1672 -2.1082
C 2.0792 0.3589 -2.5225
H 2.1478 -2.0324 -4.9193
C -0.3465 -0.7463 0.8090
C -0.5169 1.8184 2.1299
H -0.6629 1.4643 4.2397
H 0.6700 -0.6002 1.1847
H -1.6263 0.2152 -0.6116
H -0.5870 2.8881 2.3260
H 3.5396 -0.2141 -3.9810
C 2.5592 -0.4113 -3.5713
N -1.2881 1.5544 0.9114
C -0.7952 0.5051 0.0404
H -1.4196 -0.8997 4.1095
H -0.2858 -1.5698 0.0987
C -0.8683 -0.4417 3.2857
C -1.2592 -1.1261 1.9777
H -1.1934 -2.2055 2.1257
C 0.8189 0.1036 -1.9773
C -1.0964 1.0644 3.3196
H -2.1677 1.2734 3.3467
O 0.8830 2.0538 -0.6621
C 0.3498 0.9795 -0.8586
H 0.5494 1.5986 2.0094
H -0.0977 -2.4757 -3.9837
C 1.7761 -1.4349 -4.0987
H -2.2979 -0.9000 1.7272
H -0.9434 -1.1314 -2.1102
H 0.1905 -0.6490 3.4711
C 0.0402 -0.9263 -2.5084
C 0.5154 -1.6875 -3.5704
H -1.3312 2.4071 0.3711

Frequencies (harmonic, cm-1): 32, 58, 67, 110, 167, 180, 221, 230, 299, 304, 330, 349, 410, 434, 440, 466, 503, 559, 624, 660, 686, 706, 730, 762, 787, 823, 861, 865, 877, 894, 920, 951, 988, 997, 1007, 1013, 1015, 1018, 1050, 1060, 1068, 1104, 1114, 1144, 1175, 1185, 1198, 1222, 1236, 1256, 1276, 1300, 1315, 1327, 1331, 1352, 1369, 1377, 1391, 1394, 1404, 1412, 1479, 1481, 1488, 1491, 1497, 1513, 1520, 1528, 1628, 1648, 1735, 3004, 3010, 3012, 3028, 3033, 3035, 3064, 3078, 3082, 3086, 3096, 3183, 3191, 3199, 3207, 3212, 3547
Zero-point energy: 7.593 eV
Entropy at 298.15 K (vibrations below 60 cm^-1 counted as 60): 475.1 J/(mol K)
Rotational constants (GHz): 1.443, 0.323, 0.289

NC[C@]1(Cl)C[C@H](C(N)=O)[C@H](C(F)F)N1, C7H12ClF2N3O:

26
NC[C@]1(Cl)C[C@H](C(N)=O)[C@H](C(F)F)N1
C -2.6561 0.2050 -0.5852
H -4.1655 1.5412 -0.3023
H -3.7699 0.7080 1.0417
O 2.1170 1.5298 -0.8877
H -0.7290 1.4845 1.3143
H -3.2160 -0.7030 -0.8372
N -3.3896 1.1644 0.2229
H 3.9266 1.6406 0.8062
C 1.7439 -1.4067 -1.2237
N 3.0886 1.1849 1.1208
C -0.4060 0.9055 0.4570
H -0.3154 1.5595 -0.4105
H -2.3609 0.6864 -1.5181
C -1.3716 -0.2047 0.0998
F 2.9868 -1.5510 -0.6867
C 2.0944 1.0147 0.2148
H -1.0089 -1.9676 -0.8852
H 1.7728 -0.6256 -1.9772
H 0.8511 -2.0062 0.5801
F 1.4316 -2.5887 -1.8238
H 1.0334 -0.0781 1.7333
C 0.9219 0.1668 0.6789
Cl -1.8790 -1.0394 1.7147
C 0.7523 -1.1633 -0.1109
H 3.1335 0.6172 1.9448
N -0.5862 -1.0745 -0.6808

Frequencies (harmonic, cm-1): 39, 60, 79, 95, 116, 135, 170, 195, 224, 254, 275, 309, 330, 332, 365, 401, 409, 415, 517, 530, 575, 584, 633, 642, 677, 766, 804, 855, 863, 908, 960, 988, 1013, 1061, 1082, 1102, 1109, 1114, 1128, 1174, 1180, 1222, 1225, 1250, 1284, 1297, 1322, 1330, 1340, 1364, 1391, 1431, 1440, 1458, 1469, 1488, 1504, 1633, 1655, 1765, 2994, 3027, 3078, 3086, 3094, 3155, 3170, 3514, 3580, 3602, 3604, 3740
Zero-point energy: 5.640 eV
Entropy at 298.15 K (vibrations below 60 cm^-1 counted as 60): 500.9 J/(mol K)
Rotational constants (GHz): 0.875, 0.416, 0.354

NC[C@]1(Cl)C[C@@H](C(N)=O)[C@@H](C(F)F)N1, C7H12ClF2N3O:

26
NC[C@]1(Cl)C[C@@H](C(N)=O)[C@@H](C(F)F)N1
C 1.2515 1.6399 1.4869
C 0.0570 -0.6470 1.3826
F 1.0456 1.7771 2.8200
H -2.4184 1.5877 -2.8975
C -0.5755 -0.3945 -0.9715
F 1.1948 2.8852 0.9382
N -1.5808 1.0956 -2.6228
H 0.1385 1.5052 -1.0717
H 2.0497 -0.7035 -0.2905
H 2.2483 1.2395 1.3230
N 2.2974 -1.2056 0.5470
H -2.4767 -0.7287 -1.8995
C -0.8115 -1.2711 0.2710
Cl 0.2537 -1.3563 -2.2921
H -1.2160 0.6292 -3.4431
C -1.8718 0.1256 -1.5806
H -0.4225 -0.7195 2.3539
O 1.5630 -2.1408 2.4713
C 0.1396 0.8044 0.9030
H -2.4106 0.6387 -0.7800
H -0.5750 -2.3148 0.0880
H -1.8645 -1.2092 0.5480
N 0.3026 0.6592 -0.5377
H 3.0977 -1.8123 0.5475
C 1.3778 -1.3970 1.5271
H -0.7943 1.3132 1.1797

Frequencies (harmonic, cm-1): 37, 57, 77, 89, 112, 143, 162, 210, 238, 269, 300, 314, 342, 369, 385, 419, 428, 467, 509, 542, 573, 599, 635, 710, 743, 797, 815, 855, 873, 934, 944, 979, 1026, 1039, 1077, 1105, 1120, 1126, 1142, 1147, 1175, 1194, 1211, 1243, 1267, 1300, 1328, 1332, 1349, 1356, 1396, 1403, 1424, 1452, 1472, 1495, 1502, 1623, 1655, 1763, 2978, 3010, 3062, 3066, 3136, 3141, 3142, 3516, 3520, 3549, 3607, 3702
Zero-point energy: 5.646 eV
Entropy at 298.15 K (vibrations below 60 cm^-1 counted as 60): 495.9 J/(mol K)
Rotational constants (GHz): 0.782, 0.489, 0.364

COC[SiH2]Cc1ccc(C)cc1, C10H16OSi:

28
COC[SiH2]Cc1ccc(C)cc1
C 0.1936 -0.2583 -2.7662
H -0.9642 -2.1670 -4.2513
H 2.7917 1.5172 -0.1863
H 1.4294 1.4299 -2.3027
C -0.2118 -1.7864 -0.9766
H -1.2154 1.0382 1.2405
C 1.9658 1.0375 0.3421
H 0.3483 3.2650 0.0942
Si 0.8860 2.3538 1.1291
H -2.3198 -1.9414 -3.1533
H -0.6605 -2.6966 -0.5988
H -1.7194 -0.6578 2.8467
C -1.0625 -0.1445 3.5559
H 0.0631 0.0391 -3.7991
H 1.6621 3.1426 2.1094
C 0.9672 0.5283 -1.9200
H -1.6664 0.5375 4.1619
H -0.5868 -0.8761 4.2035
H -1.1825 2.2514 2.5234
O -0.0401 0.5523 2.8806
C 1.1657 0.1689 -0.5867
H 0.6968 -1.2954 0.9056
H 2.3942 0.4403 1.1487
C -0.4126 -1.4268 -2.3086
C -1.2778 -2.2589 -3.2128
C -0.5664 1.5199 1.9843
C 0.5598 -1.0018 -0.1274
H -1.2375 -3.3109 -2.9359

Frequencies (harmonic, cm-1): 15, 22, 42, 69, 77, 97, 141, 178, 235, 255, 289, 331, 375, 382, 414, 450, 500, 536, 627, 650, 667, 712, 741, 765, 788, 837, 848, 850, 857, 910, 958, 961, 971, 982, 1006, 1041, 1064, 1108, 1143, 1157, 1182, 1186, 1203, 1213, 1236, 1243, 1250, 1321, 1329, 1347, 1417, 1444, 1453, 1467, 1488, 1497, 1497, 1502, 1516, 1553, 1620, 1664, 2232, 2240, 2969, 2994, 3009, 3037, 3045, 3052, 3100, 3103, 3126, 3134, 3162, 3165, 3179, 3183
Zero-point energy: 6.348 eV
Entropy at 298.15 K (vibrations below 60 cm^-1 counted as 60): 497.2 J/(mol K)
Rotational constants (GHz): 1.272, 0.475, 0.384

NC(=O)COC(=O)Cc1ccc(N)cc1, C10H12N2O3:

27
NC(=O)COC(=O)Cc1ccc(N)cc1
H -2.4975 -0.2231 0.2544
H -0.8103 1.6161 4.1949
N 0.8382 1.6776 -1.0825
H -2.1532 1.2069 2.2257
H -0.4217 -3.0540 -0.7060
H 1.3540 -1.9799 0.8465
C -1.3850 0.5040 1.9304
H 0.1865 1.0604 -0.6320
N 0.0243 1.2789 3.7456
H 1.0338 -0.0233 -3.7577
C -0.7650 -2.0325 -0.8472
H -1.8057 -2.0368 -1.1652
C 0.5765 -1.2923 1.1536
O 1.8683 2.3469 -2.9901
O 1.1652 -1.7930 -2.2758
H 0.6908 0.9360 4.4167
C 0.0885 -1.4006 -1.9175
C 1.0918 1.6161 -2.4066
C -0.6044 -1.2174 0.4142
H -0.3533 1.0848 -3.8736
C 0.3202 0.5705 -3.1945
H 1.3503 2.3444 -0.5351
H 1.7044 -0.5554 2.8195
C -0.2028 0.4232 2.6685
C -1.5777 -0.3066 0.8183
C 0.7781 -0.4866 2.2639
O -0.4941 -0.2644 -2.3682

Frequencies (harmonic, cm-1): 31, 35, 39, 48, 73, 98, 164, 250, 287, 293, 320, 334, 346, 385, 406, 416, 461, 499, 517, 522, 553, 617, 650, 664, 671, 714, 745, 821, 834, 840, 860, 875, 877, 956, 959, 976, 1034, 1049, 1069, 1090, 1096, 1144, 1156, 1201, 1225, 1271, 1302, 1309, 1317, 1345, 1360, 1379, 1405, 1469, 1473, 1480, 1558, 1620, 1632, 1658, 1675, 1771, 1808, 3081, 3106, 3144, 3169, 3172, 3172, 3187, 3189, 3570, 3588, 3673, 3727
Zero-point energy: 5.878 eV
Entropy at 298.15 K (vibrations below 60 cm^-1 counted as 60): 504.8 J/(mol K)
Rotational constants (GHz): 0.915, 0.413, 0.335